## Reaction energies (computed, isolated molecules, 298.15 K, ±0.6 kcal/mol)

reaction: ΔH (kcal/mol)
- O=C(OCCO)C(O)F + ClCl (chlorine) = O=C(OC(Cl)CO)C(O)F + Cl (hydrogen chloride): -28.9
- O=C(OCCO)C(O)F + O (water) = O=C(O)C(O)F + OCCO (ethylene glycol): 4.4